Geometry (calculated, isolated molecules, Å, at the energy minimum):

**C[Si](C)(C)[C@@H]1CC[C@@H](/C=C\[C@@H]2N[C@@H]2C(F)F)C1, C13H23F2NSi**

Rotational constants (GHz): 0.707, 0.199, 0.196

40
C[Si](C)(C)[C@@H]1CC[C@@H](/C=C\[C@@H]2N[C@@H]2C(F)F)C1
H 0.56 -1.84 -2.83
C 0.12 -0.87 -0.91
C -0.49 1.85 1.53
H -0.04 1.03 2.10
H 0.06 -2.72 0.26
H -4.33 0.80 2.07
H 4.90 0.79 -1.03
H -3.38 1.92 3.05
N 4.45 -0.10 -1.19
H 2.85 -1.14 -3.06
Si -2.21 1.41 0.93
C 2.99 0.04 -1.23
H -1.10 -2.63 -1.08
F 2.57 -2.26 1.01
H -1.46 -0.29 -2.26
H -3.91 2.63 -0.39
H 2.60 1.05 -1.11
F 4.75 -2.27 1.03
H 0.70 -0.38 -0.13
H 0.18 2.08 0.70
H -2.94 0.21 2.98
C 2.28 -0.83 -2.19
H -2.94 3.75 0.56
H -0.53 2.72 2.19
H -2.29 3.06 -0.93
C -1.05 0.05 -1.31
C 1.01 -1.22 -2.05
C -2.90 2.84 -0.05
H -2.51 -2.04 0.82
C -2.10 -0.11 -0.17
H 3.71 0.14 0.87
C -0.61 -2.06 -0.28
C 3.67 -0.48 -0.02
C -1.66 -1.39 0.60
C -3.31 1.05 2.39
H -1.20 -1.13 1.56
H 3.68 -2.56 -0.63
H -3.08 -0.27 -0.61
H -0.72 1.08 -1.46
C 3.67 -1.94 0.27

**C[Si](C)(C)[C@@H]1CC[C@H](/C=C/[C@@H]2N[C@@H]2C(F)F)C1, C13H23F2NSi**

Rotational constants (GHz): 0.725, 0.161, 0.146

40
C[Si](C)(C)[C@@H]1CC[C@H](/C=C/[C@@H]2N[C@@H]2C(F)F)C1
H -2.14 2.84 -0.46
N -0.65 4.40 1.05
C 0.10 4.42 -0.21
H -2.46 -2.45 -0.18
H 0.40 -5.55 0.58
H 3.08 0.51 0.18
H 0.89 -2.52 2.47
H -1.58 5.87 -0.31
C 0.69 -1.76 -0.68
C -2.39 3.88 -0.63
C 2.11 0.01 0.27
C 1.02 0.67 -0.59
H -0.53 -3.55 2.69
H 2.84 -1.55 -1.04
H -0.73 -1.84 2.31
C 2.14 -1.44 -0.21
C -1.88 -3.36 -0.31
C -0.07 -0.41 -0.57
H 0.18 2.00 0.95
H 0.72 -2.05 -1.73
C -0.12 -2.72 2.10
H 1.87 -4.62 0.34
H -2.39 -4.16 0.24
H -0.61 -0.34 0.38
C -1.33 4.82 -0.17
H -0.80 -0.28 -1.37
H 0.84 -5.02 -1.04
H 0.95 3.15 -1.77
H 2.49 -2.11 0.58
H 1.81 0.06 1.32
C 0.56 1.98 -0.06
C 0.57 3.13 -0.75
F -2.61 4.07 -1.96
H -0.42 5.21 1.62
H -1.91 -3.62 -1.37
Si -0.12 -3.15 0.28
C 0.84 -4.73 0.02
F -3.56 4.16 0.00
H 1.40 0.79 -1.61
H 0.78 5.26 -0.35

**C[Si](C)(C)[C@@H]1CC[C@@H](/C=C/c2ccccc2)CS1, C16H24SSi**

Rotational constants (GHz): 1.197, 0.103, 0.102

42
C[Si](C)(C)[C@@H]1CC[C@@H](/C=C/c2ccccc2)CS1
C 0.35 -1.20 5.34
Si 0.33 -2.18 3.75
H -1.08 4.20 -6.99
H 2.77 -2.14 3.35
H -1.69 -0.43 0.07
H 1.52 1.37 -5.11
H 2.02 -3.49 2.50
C 0.30 2.76 -6.18
H -0.60 1.66 1.10
C -1.47 3.79 -4.92
H 1.06 2.07 0.66
C -0.25 1.20 -1.55
H -0.97 -4.14 2.94
C -0.69 -0.81 -0.16
H 0.57 -1.86 6.18
H -0.93 -2.57 1.05
H 0.84 2.64 -7.11
H 0.75 -2.15 0.72
C -0.96 -3.53 3.84
C 0.68 2.05 -5.06
C 0.43 1.39 -2.69
H -1.23 1.65 -1.43
H 2.29 -3.59 4.24
C -0.15 -1.02 2.32
C -0.23 -1.73 0.97
H -0.75 -4.19 4.68
C -0.78 3.64 -6.12
C 2.01 -2.92 3.42
C -1.08 3.07 -3.79
C 0.37 1.24 0.84
H 1.39 0.90 -2.80
H -1.96 -3.12 3.99
C -0.01 2.18 -3.85
H -0.62 -0.74 5.53
H -2.30 4.48 -4.85
C 0.25 0.37 -0.41
H -1.62 3.22 -2.86
H -1.13 -0.60 2.57
H 1.24 -0.02 -0.65
H -0.79 -1.39 -1.08
S 1.03 0.35 2.26
H 1.10 -0.41 5.31

**C[Si](C)(C)[C@@H]1CC[C@@H](/C=C\c2ccccc2)CS1, C16H24SSi**

Rotational constants (GHz): 0.733, 0.146, 0.139

42
C[Si](C)(C)[C@@H]1CC[C@@H](/C=C\c2ccccc2)CS1
H -3.68 -3.75 -0.24
H -4.80 0.02 1.49
H 5.43 3.07 2.67
H -0.82 -0.91 1.19
H 0.83 -2.43 -0.88
C 4.64 2.91 1.95
H -1.62 -1.99 -1.55
C 0.42 0.11 -1.83
C 2.61 2.49 0.10
H -4.46 -1.64 -2.43
C 0.73 -1.68 -0.09
C 1.24 -0.34 -0.62
H -4.95 -3.05 0.76
H 1.83 2.36 -0.64
H -3.14 -0.20 2.03
S -1.32 0.37 -1.44
C 4.66 1.78 1.14
H 1.79 4.34 0.81
C 3.70 0.34 -0.62
H 4.70 0.05 -0.93
H 5.47 1.07 1.22
H 1.12 0.41 0.16
C -1.70 -1.26 -0.74
H -1.00 -2.61 0.77
H -3.31 -3.19 1.39
H -5.66 -0.94 -1.35
C -0.72 -1.63 0.37
H 1.37 -1.99 0.74
C -3.89 -2.97 0.50
Si -3.51 -1.27 -0.18
C -4.61 -0.91 -1.64
C -3.76 0.01 1.16
H 2.93 -1.32 -1.61
C 3.60 3.83 1.85
H -3.50 1.01 0.80
C 3.63 1.55 0.21
C 2.69 -0.46 -1.00
H 3.59 4.71 2.48
H 0.78 1.06 -2.22
C 2.59 3.62 0.91
H 0.50 -0.63 -2.64
H -4.40 0.08 -2.05

**C[Si](C)(C)[C@@H]1CC[C@@H](/C=N/O)[C@H]2CCOC[C@H]2O1, C13H25NO3Si**

Rotational constants (GHz): 0.637, 0.235, 0.198

43
C[Si](C)(C)[C@@H]1CC[C@@H](/C=N/O)[C@H]2CCOC[C@H]2O1
H -2.75 -0.77 1.16
H -3.50 1.39 -0.05
H -2.36 1.12 -2.89
C 2.03 -0.27 -0.85
H 1.31 -0.03 1.69
H 0.90 -1.98 -1.47
H -0.29 -2.05 3.30
O 3.92 -4.19 0.38
H -0.11 4.03 0.29
O -1.24 -0.43 2.46
H 3.91 -4.73 1.18
H 0.69 0.52 -2.34
H 0.25 -0.44 3.82
O -1.07 -0.31 -0.67
H -3.50 3.16 0.02
Si -1.40 2.31 -0.96
H 0.40 3.97 -1.40
N 2.76 -3.41 0.53
C 1.46 -1.68 -0.58
C -0.93 -1.40 0.23
H -2.58 2.23 1.21
C -1.81 -1.24 1.46
C 0.51 -1.77 0.62
C -0.27 0.87 -0.48
H -1.06 2.19 -3.42
H 1.49 1.73 -1.36
C -0.46 3.92 -0.74
H 2.54 0.08 0.04
H 3.36 -2.64 -1.26
C 2.62 -2.63 -0.46
C 1.00 0.76 -1.32
H 0.45 -2.83 0.89
H -1.33 -2.24 -0.35
H 1.90 -1.58 2.26
H 2.80 -0.36 -1.63
C -2.88 2.27 0.16
H -2.03 -2.23 1.87
C 1.02 -1.06 1.89
H -1.11 4.77 -0.97
C -0.06 -1.03 2.96
H -2.65 2.86 -3.03
H -0.02 0.99 0.58
C -1.91 2.10 -2.75

**C[Si](C)(C)[C@@H]1CC[C@@H](/C=N\O)[C@H]2CCOC[C@@H]2O1, C13H25NO3Si**

Rotational constants (GHz): 0.477, 0.272, 0.193

43
C[Si](C)(C)[C@@H]1CC[C@@H](/C=N\O)[C@H]2CCOC[C@@H]2O1
O 1.29 2.83 3.38
H -5.02 -1.40 -0.31
C 1.29 -0.72 -0.35
C -4.08 -1.39 0.24
H 1.93 -0.18 2.50
C -1.08 -0.87 0.13
C 1.63 0.86 2.41
C 2.08 -1.40 -1.45
H -2.19 1.32 -2.03
H 1.33 -1.34 0.56
C -3.01 0.95 -1.42
H 3.76 1.65 0.10
H -0.97 -1.90 0.51
H 1.89 -0.87 -2.39
H -0.70 2.17 1.76
N 1.70 1.49 3.52
H -2.06 0.29 1.66
C 1.84 0.68 -0.09
C -2.52 -1.93 -2.34
Si -2.69 -0.80 -0.87
H -0.66 1.81 0.04
H -2.31 -2.95 -2.03
H 1.60 1.25 -0.99
H 1.42 3.17 4.26
H 1.75 -2.43 -1.56
O 3.47 -1.44 -1.18
H -1.70 -1.60 -2.98
C 1.18 1.41 1.09
C -1.03 0.10 1.32
H 3.65 0.14 0.98
H 3.81 0.40 -2.05
C 3.99 -0.12 -1.10
H -4.21 -0.74 1.11
C 3.36 0.64 0.05
H -0.53 -0.37 2.18
H -3.92 1.00 -2.02
O -0.04 -0.64 -0.83
H 1.52 2.45 1.05
H -3.13 1.63 -0.58
H -3.43 -1.94 -2.94
C -0.36 1.44 1.02
H -3.89 -2.40 0.60
H 5.07 -0.23 -0.97